Deprotonation enthalpies (computed, gas phase, 298.15 K, ±2 kJ/mol)

C=CCSC=CB(O)O:

| ion formed | atom | deprotonation enthalpy (kJ/mol) |
| --- | --- | --- |
| C=CCSC=CB([O-])O | O | 1505.2 |

C=CCSC=CC(C)=O:

| ion formed | atom | deprotonation enthalpy (kJ/mol) |
| --- | --- | --- |
| C=CCSC=CC([CH2-])=O | C | 1512.3 |